Computed geometry (gas phase, Å, at the energy minimum)

37
C10H21N3O2S
H -3.1410 -3.2565 1.0988
H 0.8331 -1.6744 -1.4250
H 1.3706 0.9672 -0.5922
H 2.8511 3.1732 -1.0154
H -2.0375 -1.0453 0.9335
N 2.1699 3.6439 -0.4324
H -3.2788 -1.1977 -0.3086
S -1.1726 0.4044 -1.4719
H -1.5668 -1.7775 -1.9889
H 0.4393 -1.3334 0.2628
H -1.3448 1.7538 0.2551
H 1.9110 4.2446 1.5214
C 0.1070 -1.8635 -0.6349
H 0.6147 3.0233 -1.6911
C 1.1882 1.6746 1.4303
N -0.6321 1.1314 -0.1023
H -0.7360 -3.1773 1.6759
H 0.4747 2.2684 2.0118
H -2.7482 -3.6032 -0.5754
C -2.3166 -1.5839 0.0233
C 2.5742 3.5805 0.9621
C 0.7343 1.6506 -0.0278
C -2.3995 -3.0792 0.3194
C -1.0436 -3.6396 0.7332
H -0.2502 -3.8924 -1.2491
C -1.2591 -1.3208 -1.0423
N 2.5053 2.2728 1.6009
C 0.8543 3.0519 -0.6297
H 3.2102 1.6633 1.2035
H -1.1174 -4.7124 0.9145
H 1.1834 0.6673 1.8463
C 0.0102 -3.3569 -0.3316
O -2.5077 0.8729 -1.6855
H 0.1187 3.7000 -0.1397
H 3.5892 3.9603 1.0525
O -0.1722 0.5383 -2.4876
H 0.9846 -3.7287 -0.0138
SMILES: O=S(=O)(NC1CNCNC1)C1CCCCC1

41
C16H19N3O2S
H 4.3914 -1.4975 -1.0992
H 4.2328 -2.6538 1.0827
C -2.4784 0.6816 1.4741
H 0.0758 -1.6470 1.2805
C 0.5784 2.0379 -1.7883
H -1.0056 -0.8424 -0.6296
H 0.4925 0.9149 1.0364
C 2.8394 1.1721 -2.2719
H 2.0676 -2.7014 2.2927
C -0.1375 -0.3581 -1.0814
C 3.3604 -2.1761 0.6599
H -5.1762 -0.5943 -0.1118
H -1.4475 -0.2205 3.1237
H -4.7723 -2.4071 1.5183
C -3.5297 0.5985 0.5676
C -2.2521 -0.3260 2.4091
N 1.9957 2.0116 -1.4854
S -1.3648 2.0511 1.3980
N -0.1042 1.5371 0.5041
C 3.4483 -1.5290 -0.5677
H -0.1419 -0.5734 -2.1498
H -2.9212 -2.2230 3.1468
C 1.0317 -1.5941 0.7726
C -4.1278 -1.5398 1.5054
H 2.1764 1.9485 -0.4958
C 2.3328 -0.9119 -1.1325
C 1.1017 -0.9484 -0.4636
H 0.4429 1.7422 -2.8298
C -3.0825 -1.4391 2.4205
H 3.0563 -0.7191 -2.9920
C -0.3052 1.1563 -0.9031
N 2.4023 -0.2402 -2.3845
O -2.0166 3.0790 0.6551
C -4.3545 -0.5218 0.5859
H 2.8777 1.5494 -3.2952
H -1.3371 1.4068 -1.1590
O -0.8489 2.2668 2.7099
C 2.1486 -2.2005 1.3386
H 3.8439 1.2409 -1.8414
H 0.2084 3.0588 -1.6768
H -3.7011 1.4113 -0.1232
SMILES: O=S(=O)(N[C@H]1CNCNc2ccccc2C1)c1ccccc1

25
C6H10N4O4S
O 0.6941 1.2058 -2.6377
H 0.2192 -0.9603 1.2239
C 3.3151 -1.3269 0.0683
N 3.9331 -1.1863 -1.0669
O 3.2024 -0.1744 -1.7072
H -1.6212 0.7452 -1.6036
O 1.8739 2.6676 -0.9913
H 0.0689 1.6460 0.6257
C -1.6841 -0.7184 1.8878
H -2.5109 2.0487 0.3698
H -1.9153 -1.4971 -0.6924
H -1.3724 -0.8641 2.9169
C 2.2347 0.1627 -0.8642
C -1.2821 0.5416 -0.5890
S 1.1386 1.4998 -1.3219
C -1.0166 -0.9526 -0.3904
N -0.1034 1.3779 -0.3335
H -0.2033 -1.2942 -1.0287
H -2.6457 -1.2136 1.7159
O -1.8803 0.6927 1.7340
N -0.7156 -1.2772 0.9957
H -3.2693 0.4458 0.2191
N 2.2317 -0.4977 0.2498
H 3.6411 -2.0482 0.7969
C -2.3328 0.9771 0.4232
SMILES: O=S(=O)(N[C@H]1CNCOC1)c1ncno1

47
C13H25N3O5S
H 0.8500 0.6087 1.7114
C -2.4320 -5.2817 0.2912
H -1.2039 1.3105 2.4098
H -3.3170 -5.0648 0.8929
O 3.2228 1.0980 0.9722
H -0.3183 -5.5508 0.6127
H -1.4213 -1.2995 1.7280
C -1.2009 -5.2265 1.1804
H 0.8899 -0.9871 -0.2548
H -1.6999 2.0859 -2.0784
C -0.8097 -2.9893 0.6003
O 2.7362 0.2818 -1.3324
C -1.1324 1.3758 1.3261
C -1.6660 3.0440 -0.2824
O -0.9865 -3.9137 1.6715
C -0.5141 -1.6426 1.2212
C -2.2906 -4.2395 -0.8127
H -1.3010 -5.8696 2.0519
H 4.0984 5.8956 -0.3567
O -1.2355 2.7605 1.0348
H 3.1795 2.7070 -1.9572
H 0.6416 2.9401 -1.8346
C 3.3924 3.8141 -0.2208
O 2.3046 4.7336 -0.3847
H -1.9714 0.8330 0.8855
H -1.4901 -4.5360 -1.4956
H 1.0146 2.6893 0.4832
H -2.7592 3.0425 -0.3375
H 3.6891 5.1090 -1.9634
C 0.2049 0.7456 0.8406
H 3.7061 3.6596 0.8021
N 3.3653 2.6126 -0.9686
N -1.1937 2.0492 -1.2072
H 0.2434 -1.7878 1.9928
C 0.2436 2.0091 -1.4097
C -0.0324 -0.6206 0.1991
H 0.4639 1.1898 -2.0939
C 3.6061 5.0895 -0.8833
C 0.9326 1.7503 -0.0664
N -1.9471 -2.9209 -0.2829
H -1.2935 4.0562 -0.4783
H -0.7689 -0.5216 -0.5990
H -3.2024 -4.1545 -1.4021
S 2.6378 1.2802 -0.3163
H 0.0438 -3.3290 -0.0033
H -2.7330 -2.5531 0.2433
H -2.5461 -6.2828 -0.1291
SMILES: O=S(=O)(N[C@H]1CO1)[C@H]1CNCOC[C@H]1CC[C@@H]1NCCCO1

47
C13H25N3O5S
C 1.7007 -2.0556 -2.7880
H -2.1514 1.6017 0.6991
H 0.2446 -0.5672 2.6505
H 0.4922 -0.1301 0.2162
C -0.3828 4.3153 -1.7885
H -2.8343 1.3784 -0.9016
H -0.7828 -4.1302 0.9975
C -0.3908 -0.6553 0.5802
H 3.1165 -1.1825 0.0528
C 0.8199 4.4032 -0.8552
H -1.3882 -0.5608 -1.3201
H -0.0625 3.9273 -2.7592
O 2.8306 -1.1774 -2.7176
O -1.8293 -0.6979 2.5373
H 2.0654 2.9962 0.2375
H 0.7542 -1.5825 -2.5605
H -1.8552 3.8226 -0.4617
H 3.4355 -2.9575 -1.7632
H -0.6125 0.8577 2.0744
H 0.0531 -2.8419 2.9801
C -0.1636 -2.1621 0.4002
H -2.0738 -2.9369 0.9868
H 1.7157 -2.7600 -3.6077
C -1.9301 1.2427 -0.3081
H -2.7685 -2.2537 3.3409
C 1.2821 2.9970 -0.5176
O 1.6772 -3.9891 0.1974
C -1.5851 -0.2438 -0.2904
C -0.5899 -0.2291 2.0331
H -0.4714 1.6854 -1.8406
O 1.9854 -2.2273 1.9263
O 0.2107 2.2315 0.0151
H -2.4669 -0.7919 0.0454
H 1.6327 4.9649 -1.3194
H -1.3556 -1.7166 4.2803
N -0.9116 -2.9292 2.6978
C -0.8675 2.1337 -0.9172
H 0.5369 4.9166 0.0659
N -1.4164 3.4151 -1.2803
H -0.3436 -2.4317 -0.6453
C 2.6927 -2.1709 -1.7250
H -0.8254 5.2945 -1.9633
S 1.5468 -2.6292 0.6215
C -1.0328 -3.1037 1.2649
N 2.3652 -1.6591 -0.4278
C -1.7360 -1.9127 3.2746
H 1.6700 2.5018 -1.4177
SMILES: O=S(=O)(N[C@H]1CO1)[C@H]1CNCOC[C@@H]1CC[C@H]1NCCCO1

47
C13H25N3O5S
C -0.9223 2.2887 1.2780
H -3.3851 -0.2964 -0.6204
H 0.2443 -2.4651 1.4011
H -1.0850 -0.1477 -1.2234
S 0.0251 2.2750 -1.3136
H 2.8682 2.0721 -1.0973
H 0.9580 -0.8841 1.2952
H 0.3106 -2.6616 -2.3384
H -0.5237 -4.1345 0.0372
H 4.3669 3.4269 0.4605
O 2.1946 -2.3917 -0.4545
H -2.2005 3.3184 0.0663
C -1.1463 -0.9937 0.7344
H 0.8577 4.1206 -0.3486
C -0.4193 1.3593 0.1584
O -1.0702 3.1006 -1.7234
C 0.8682 -1.8672 -0.5826
H -3.5176 2.2600 2.4299
N 1.2132 3.3238 -0.8580
H -1.8274 -1.7806 0.4061
H 0.5488 0.9624 0.4742
C -2.8275 0.5677 -0.2586
H -1.4607 -0.7060 1.7390
C -1.3466 0.1904 -0.2178
H -0.6241 -4.6677 -1.6291
H -4.1949 2.7366 0.8543
C -3.3544 2.2469 1.3530
H 3.2830 -4.0098 0.0258
C 2.2340 -3.7217 0.0400
C 2.4465 2.7882 -0.4068
O 2.5534 2.4209 0.9744
O 0.6366 1.3604 -2.2234
C 1.3897 -4.6551 -0.8122
N -2.1707 2.9790 1.0163
H 1.0129 -0.9363 -1.1291
H 1.8941 -3.7564 1.0811
N -0.0080 -2.6963 -1.3779
C 3.2935 3.5543 0.4920
H 1.8350 -4.7332 -1.8065
H 1.3763 -5.6527 -0.3690
H 2.9397 4.5133 0.8518
H -3.0051 1.3959 -0.9496
H -1.0461 1.6782 2.1734
C 0.2693 -1.5633 0.7890
H -0.1357 3.0096 1.5062
O -3.3279 0.8612 1.0340
C -0.0206 -4.0890 -0.9315
SMILES: O=S(=O)(N[C@H]1CO1)[C@H]1CNCOC[C@@H]1CC[C@@H]1NCCCO1